## Vibrations, calculated (isolated molecules, harmonic)

### CCS(=O)(=O)c1cnc(S(N)(=O)=O)c(NCCCS(C)(=O)=O)n1, C10H18N4O6S3

Harmonic vibrations (cm^-1): 16, 32, 38, 48, 60, 64, 92, 106, 112, 113, 139, 166, 176, 196, 215, 220, 228, 230, 243, 269, 280, 290, 311, 321, 355, 367, 371, 396, 398, 432, 469, 476, 486, 499, 512, 518, 532, 543, 554, 581, 603, 638, 654, 670, 690, 736, 753, 762, 785, 798, 834, 897, 902, 910, 916, 966, 977, 989, 1001, 1043, 1065, 1075, 1090, 1092, 1126, 1139, 1165, 1169, 1189, 1206, 1216, 1235, 1245, 1272, 1285, 1315, 1319, 1336, 1351, 1357, 1373, 1384, 1398, 1409, 1425, 1430, 1452, 1454, 1463, 1466, 1472, 1483, 1498, 1507, 1518, 1549, 1578, 1602, 1633, 3052, 3053, 3057, 3057, 3060, 3062, 3106, 3117, 3118, 3130, 3131, 3152, 3167, 3174, 3231, 3465, 3566, 3620
Zero-point energy: 823.3 kJ/mol
Entropy at 298.15 K (vibrations below 60 cm^-1 counted as 60): 683.0 J/(mol K)
Rotational constants (GHz): 0.268, 0.184, 0.134

### CS(=O)(=O)c1nc([N+](=O)[O-])cs1, C4H4N2O4S2

Harmonic vibrations (cm^-1): 30, 51, 101, 104, 194, 203, 223, 257, 302, 307, 373, 413, 486, 531, 548, 565, 630, 685, 757, 776, 806, 825, 886, 956, 981, 982, 1085, 1129, 1194, 1345, 1355, 1390, 1396, 1455, 1461, 1470, 1526, 1614, 3062, 3170, 3183, 3276
Zero-point energy: 251.7 kJ/mol
Entropy at 298.15 K (vibrations below 60 cm^-1 counted as 60): 445.5 J/(mol K)
Rotational constants (GHz): 1.544, 0.460, 0.384

### CC(C)c1cccc(NCBr)c1, C10H14BrN

Harmonic vibrations (cm^-1): 26, 47, 50, 119, 154, 190, 232, 255, 287, 306, 317, 331, 453, 468, 471, 498, 561, 568, 592, 636, 711, 715, 796, 867, 876, 894, 922, 933, 974, 980, 984, 1015, 1100, 1106, 1140, 1149, 1179, 1187, 1224, 1236, 1254, 1305, 1316, 1351, 1358, 1389, 1403, 1422, 1480, 1492, 1497, 1500, 1509, 1513, 1517, 1561, 1646, 1659, 3031, 3034, 3037, 3104, 3110, 3116, 3119, 3133, 3171, 3181, 3194, 3200, 3213, 3614
Zero-point energy: 580.1 kJ/mol
Entropy at 298.15 K (vibrations below 60 cm^-1 counted as 60): 469.4 J/(mol K)
Rotational constants (GHz): 0.915, 0.407, 0.318

### CP(C)c1cccnc1-c1ccco1, C11H12NOP

Harmonic vibrations (cm^-1): 21, 82, 92, 120, 131, 178, 207, 242, 266, 280, 292, 318, 332, 427, 475, 490, 538, 608, 648, 676, 686, 721, 751, 761, 788, 802, 835, 840, 882, 891, 900, 919, 928, 965, 967, 995, 1025, 1058, 1066, 1107, 1130, 1152, 1192, 1234, 1248, 1280, 1313, 1329, 1337, 1420, 1435, 1467, 1471, 1475, 1478, 1489, 1531, 1590, 1614, 1630, 3025, 3033, 3113, 3116, 3125, 3147, 3173, 3200, 3216, 3262, 3282, 3292
Zero-point energy: 539.0 kJ/mol
Entropy at 298.15 K (vibrations below 60 cm^-1 counted as 60): 471.4 J/(mol K)
Rotational constants (GHz): 0.851, 0.593, 0.375

### CO/C(CSC)=N\CC(C)=O, C7H13NO2S

Harmonic vibrations (cm^-1): 21, 49, 66, 86, 99, 115, 119, 174, 184, 211, 252, 264, 340, 354, 358, 459, 480, 563, 663, 682, 726, 779, 803, 835, 872, 886, 969, 996, 1015, 1073, 1097, 1141, 1167, 1180, 1197, 1219, 1257, 1281, 1328, 1366, 1368, 1395, 1460, 1468, 1474, 1477, 1484, 1487, 1496, 1511, 1521, 1719, 1784, 3015, 3042, 3045, 3048, 3072, 3082, 3116, 3127, 3142, 3145, 3160, 3162, 3163
Zero-point energy: 518.5 kJ/mol
Entropy at 298.15 K (vibrations below 60 cm^-1 counted as 60): 490.9 J/(mol K)
Rotational constants (GHz): 1.436, 0.624, 0.535

### O=S(=O)(N[C@H]1C[C@H]2CCSCC[C@@]2(/C=N/O)S1)c1ccnnc1, C13H18N4O3S3

Harmonic vibrations (cm^-1): 16, 23, 27, 45, 56, 78, 94, 120, 146, 156, 180, 181, 197, 225, 240, 258, 265, 290, 309, 319, 345, 360, 367, 373, 378, 410, 431, 439, 465, 468, 473, 538, 546, 558, 580, 613, 625, 644, 668, 707, 714, 756, 759, 763, 814, 858, 864, 895, 909, 927, 946, 958, 962, 972, 989, 999, 1000, 1007, 1022, 1055, 1067, 1090, 1114, 1115, 1125, 1144, 1147, 1152, 1163, 1192, 1212, 1215, 1231, 1263, 1267, 1278, 1289, 1299, 1304, 1324, 1340, 1352, 1364, 1372, 1385, 1402, 1408, 1412, 1441, 1465, 1468, 1474, 1476, 1493, 1499, 1507, 1590, 1607, 1691, 3007, 3036, 3049, 3053, 3055, 3069, 3076, 3098, 3101, 3102, 3115, 3116, 3127, 3199, 3208, 3214, 3554, 3843
Zero-point energy: 838.2 kJ/mol
Entropy at 298.15 K (vibrations below 60 cm^-1 counted as 60): 643.2 J/(mol K)
Rotational constants (GHz): 0.329, 0.136, 0.112